**Geometry and vibrations, computed (gas phase, Å, at the energy minimum)**

C=C[C@H]1C(=O)N[C@@H]1B(O)O, C5H8BNO3

Harmonic vibrations (cm^-1): 54, 60, 78, 124, 193, 211, 266, 344, 386, 465, 487, 530, 560, 624, 658, 675, 732, 749, 838, 913, 936, 944, 984, 1012, 1034, 1044, 1056, 1128, 1193, 1199, 1235, 1274, 1303, 1328, 1360, 1408, 1464, 1471, 1694, 1855, 3070, 3084, 3146, 3154, 3244, 3597, 3819, 3855
Zero-point energy: 87.0 kcal/mol
Entropy at 298.15 K (vibrations below 60 cm^-1 counted as 60): 418.9 J/(mol K)
Rotational constants (GHz): 1.732, 1.020, 0.708

18
C=C[C@H]1C(=O)N[C@@H]1B(O)O C5H8BNO3
C -1.688 -1.068 2.135
C -0.951 -1.272 1.046
C 0.121 -0.352 0.586
C 1.481 -1.019 0.277
O 2.240 -1.728 0.875
N 1.496 -0.511 -1.006
C 0.118 0.037 -0.937
B 0.015 1.583 -1.236
O -1.211 2.134 -1.424
O 1.128 2.363 -1.262
H -2.451 -1.771 2.435
H -1.543 -0.193 2.754
H -1.112 -2.160 0.443
H 0.227 0.499 1.260
H 1.987 -0.895 -1.798
H -0.609 -0.567 -1.480
H -1.166 3.085 -1.550
H 1.920 1.837 -1.117

O[C@H](c1cccc2ccccc12)[C@H]1CCCOCC1, C17H20O2

Harmonic vibrations (cm^-1): 32, 47, 57, 74, 145, 175, 186, 203, 218, 222, 251, 301, 316, 326, 342, 375, 421, 434, 451, 476, 514, 519, 530, 559, 581, 627, 642, 682, 743, 763, 774, 797, 804, 815, 832, 862, 877, 887, 910, 928, 932, 942, 971, 984, 993, 998, 1031, 1046, 1053, 1060, 1078, 1096, 1117, 1137, 1155, 1161, 1182, 1186, 1190, 1219, 1230, 1234, 1253, 1265, 1282, 1289, 1305, 1325, 1339, 1358, 1367, 1374, 1392, 1399, 1402, 1408, 1415, 1425, 1429, 1431, 1473, 1483, 1488, 1494, 1497, 1502, 1521, 1553, 1628, 1640, 1671, 2986, 3002, 3010, 3020, 3030, 3039, 3042, 3064, 3074, 3077, 3091, 3094, 3174, 3176, 3186, 3192, 3200, 3205, 3209, 3834
Zero-point energy: 211.3 kcal/mol
Entropy at 298.15 K (vibrations below 60 cm^-1 counted as 60): 529.0 J/(mol K)
Rotational constants (GHz): 0.639, 0.239, 0.211

39
O[C@H](c1cccc2ccccc12)[C@H]1CCCOCC1 C17H20O2
O 2.064 -1.626 0.474
C 1.218 -0.701 -0.200
C 1.411 0.717 0.292
C 1.987 0.956 1.517
C 2.157 2.269 2.007
C 1.752 3.341 1.259
C 1.158 3.143 -0.012
C 0.742 4.245 -0.800
C 0.171 4.057 -2.031
C -0.008 2.749 -2.527
C 0.385 1.663 -1.787
C 0.980 1.822 -0.507
C -0.220 -1.203 -0.020
C -0.387 -2.575 -0.682
C -1.821 -2.841 -1.140
C -2.818 -3.086 -0.021
O -2.860 -2.057 0.949
C -1.760 -2.091 1.842
C -0.629 -1.151 1.457
H 2.973 -1.367 0.311
H 1.449 -0.733 -1.271
H 2.307 0.117 2.117
H 2.609 2.420 2.977
H 1.879 4.352 1.624
H 0.886 5.244 -0.408
H -0.142 4.905 -2.623
H -0.457 2.601 -3.500
H 0.234 0.673 -2.192
H -0.859 -0.504 -0.566
H 0.261 -2.610 -1.562
H -0.034 -3.367 -0.019
H -1.842 -3.717 -1.793
H -2.162 -1.991 -1.737
H -2.593 -4.039 0.474
H -3.825 -3.153 -0.431
H -1.389 -3.118 1.916
H -2.141 -1.810 2.824
H -0.909 -0.127 1.708
H 0.231 -1.408 2.082